**Deprotonation enthalpies, calculated (isolated molecules, 298.15 K, machine-learned potential, ±0.5 kcal/mol)**

C=CCNC(=O)NC[N+](=O)[O-]

ion formed                    atom  deprotonation enthalpy (kcal/mol)
C=CCNC(=O)[N-]C[N+](=O)[O-]   N     342.7
C=CCNC(=O)N[CH-][N+](=O)[O-]  C     343.1
C=CC[N-]C(=O)NC[N+](=O)[O-]   N     346.5

CC(=O)CNC(=O)NCBr

ion formed              atom  deprotonation enthalpy (kcal/mol)
CC(=O)C[N-]C(=O)NCBr    N     340.6
CC(=O)[CH-]NC(=O)NCBr   C     341.8
[CH2-]C(=O)CNC(=O)NCBr  C     351.4

CC(=O)CNC(=O)NCC(C)(C)C

ion formed                    atom  deprotonation enthalpy (kcal/mol)
CC(=O)[CH-]NC(=O)NCC(C)(C)C   C     347.9
CC(=O)C[N-]C(=O)NCC(C)(C)C    N     351.4
CC(=O)CNC(=O)[N-]CC(C)(C)C    N     352.7
[CH2-]C(=O)CNC(=O)NCC(C)(C)C  C     356.2

CC(=O)CNC(=O)NCC(F)(F)F

ion formed                    atom  deprotonation enthalpy (kcal/mol)
CC(=O)CNC(=O)[N-]CC(F)(F)F    N     343.8
CC(=O)[CH-]NC(=O)NCC(F)(F)F   C     344.5
CC(=O)C[N-]C(=O)NCC(F)(F)F    N     345.0
[CH2-]C(=O)CNC(=O)NCC(F)(F)F  C     347.2